Reaction energies (calculated, gas phase, 298.15 K, from a machine-learned potential, ±0.6 kcal/mol):

reaction                                           reaction enthalpy (kcal/mol)  ΔG (kcal/mol)
CP(C)C(=N)CCF + ClCl = CP(CCl)C(=N)CCF + Cl        -26.5                         -25.7
CP(C)C(=N)CCF + [H][H] = CP(C)C(N)CCF              -22.7                         -14.0
C=C(C)S + Br = CC(S)CBr                            -15.1                         -4.4
C=C(C)S + Cl = CC(S)CCl                            -12.9                         -2.3
C1CC(C2CS2)C1 + [H][H] = CCCCC1CS1                 -33.5                         -26.6
C1CC(C2CS2)C1 + OO = O=S1CC1C1CCC1 + O             -49.3                         -48.5
C=CPC[Si](C)(C)C + ClCl = C=CPC[Si](C)(C)CCl + Cl  -26.0                         -24.8
C=CPC[Si](C)(C)C + BrBr = C[Si](C)(C)CPC(Br)CBr    -28.7                         -16.5
COCCCCC1CC1 + [H][H] = CCCCCCCOC                   -35.4                         -27.7
COCCCCC1CC1 + C = CC1CC1 + CCCCOC                  3.0                           1.0
C=CCCC(O)Br + C=CC=C = OC(Br)CCC1CC=CCC1           -38.9                         -24.2
C=CCCC(O)Br + [H][H] = CCCCC(O)Br                  -29.6                         -21.5